**Reaction enthalpies from bond strengths (computed, gas phase, 298.15 K, bond dissociation enthalpies in kcal/mol, ±0.4 kcal/mol)**

O=CC#[N+][O-] + F -> O=CF + C#[N+][O-]: ΔH -4.5 kcal/mol
  broken: C-C in O=CC#[N+][O-] 84.4, F-H in F 136.3
  formed: C-F in O=CF 120.5, C-H in C#[N+][O-] 104.7

CCC1CC1 + BrBr -> Br + BrCCC1CC1: ΔH -11.3 kcal/mol
  broken: H-C in CCC1CC1 101.4, Br-Br in BrBr 46.0
  formed: H-Br in Br 87.2, C-Br in BrCCC1CC1 71.5

C#CCCOCN(C)C + CCl -> C + C#CCCOCN(C)CCl: ΔH -8.3 kcal/mol
  broken: H-C in C#CCCOCN(C)C 93.8, C-Cl in CCl 83.6
  formed: H-C in C 104.7, C-Cl in C#CCCOCN(C)CCl 81.0

C#CC(=O)OC + F -> CF + C#CC(=O)O: ΔH 4.6 kcal/mol
  broken: C-O in C#CC(=O)OC 88.3, F-H in F 136.3
  formed: C-F in CF 110.3, O-H in C#CC(=O)O 109.7